# Heats of reaction (computed, isolated molecules, 298.15 K, from a machine-learned potential, ±0.04 eV)

reaction: type | heat of reaction (eV) | ΔG (eV) | log10 K
CC(C)c1c[nH]c2cc(CN)c(Cl)cc12 + hydrogen chloride (Cl) ⇌ CC(C)c1c[nH]c2cc(CN)ccc12 + chlorine (ClCl): reverse of the chlorination of the aromatic ring | 1.316 | 1.281 | -21.6
CC(C)c1c[nH]c2cc(CN)cc(Cl)c12 + hydrogen chloride (Cl) ⇌ CC(C)c1c[nH]c2cc(CN)ccc12 + chlorine (ClCl): reverse of the chlorination of the aromatic ring | 1.277 | 1.240 | -21.0
CC(C)(Cl)c1c[nH]c2cc(CN)ccc12 + hydrogen chloride (Cl) ⇌ CC(C)c1c[nH]c2cc(CN)ccc12 + chlorine (ClCl): reverse of the chlorination of a saturated carbon | 1.406 | 1.363 | -23.0
CC(C)c1c[nH]c2cc(CN)c([N+](=O)[O-])cc12 + water (O) ⇌ CC(C)c1c[nH]c2cc(CN)ccc12 + nitric acid (O[N+](=O)[O-]): reverse of the nitration of the aromatic ring with nitric acid | 1.314 | 1.225 | -20.7
CC(C)c1c[nH]c2cc(C(N)Cl)ccc12 + hydrogen chloride (Cl) ⇌ CC(C)c1c[nH]c2cc(CN)ccc12 + chlorine (ClCl): reverse of the chlorination of a saturated carbon | 1.475 | 1.434 | -24.2
CC(C)c1c[nH]c2cc(CN)cc([N+](=O)[O-])c12 + water (O) ⇌ CC(C)c1c[nH]c2cc(CN)ccc12 + nitric acid (O[N+](=O)[O-]): reverse of the nitration of the aromatic ring with nitric acid | 1.210 | 1.130 | -19.1
ethane (CC) + CCc1c[nH]c2cc(CN)ccc12 ⇌ CC(C)c1c[nH]c2cc(CN)ccc12 + methane (C): reverse of the exchange of groups with methane | -0.182 | -0.117 | 2.0
CC(C)(Cl)c1c[nH]c2cc(N)ccc12 + hydrogen chloride (Cl) ⇌ CC(C)c1c[nH]c2cc(N)ccc12 + chlorine (ClCl): reverse of the chlorination of a saturated carbon | 1.440 | 1.388 | -23.5
CC(CCl)c1c[nH]c2cc(N)ccc12 + hydrogen chloride (Cl) ⇌ CC(C)c1c[nH]c2cc(N)ccc12 + chlorine (ClCl): reverse of the chlorination of a saturated carbon | 1.312 | 1.283 | -21.7
CC(C)c1c([N+](=O)[O-])[nH]c2cc(N)ccc12 + water (O) ⇌ CC(C)c1c[nH]c2cc(N)ccc12 + nitric acid (O[N+](=O)[O-]): reverse of the nitration of the aromatic ring with nitric acid | 1.367 | 1.298 | -21.9
CC(C)c1c[nH]c2cc(N)cc([N+](=O)[O-])c12 + water (O) ⇌ CC(C)c1c[nH]c2cc(N)ccc12 + nitric acid (O[N+](=O)[O-]): reverse of the nitration of the aromatic ring with nitric acid | 1.218 | 1.133 | -19.2
ethane (CC) + CCc1c[nH]c2cc(N)ccc12 ⇌ CC(C)c1c[nH]c2cc(N)ccc12 + methane (C): reverse of the exchange of groups with methane | -0.161 | -0.108 | 1.8
CC(C)c1c(Cl)[nH]c2cc(N)ccc12 + hydrogen chloride (Cl) ⇌ CC(C)c1c[nH]c2cc(N)ccc12 + chlorine (ClCl): reverse of the chlorination of the aromatic ring | 1.241 | 1.231 | -20.8
CC(C)c1c[nH]c2cc(N)cc(Cl)c12 + hydrogen chloride (Cl) ⇌ CC(C)c1c[nH]c2cc(N)ccc12 + chlorine (ClCl): reverse of the chlorination of the aromatic ring | 1.294 | 1.253 | -21.2
CC(C)c1c[nH]c2cc(S(=O)(=O)CCl)ccc12 + hydrogen chloride (Cl) ⇌ CC(C)c1c[nH]c2cc(S(C)(=O)=O)ccc12 + chlorine (ClCl): reverse of the chlorination of a saturated carbon | 1.024 | 0.987 | -16.7
propane (CCC) + Cc1c[nH]c2cc(S(C)(=O)=O)ccc12 ⇌ CC(C)c1c[nH]c2cc(S(C)(=O)=O)ccc12 + methane (C): reverse of the exchange of groups with methane | -0.174 | -0.073 | 1.2
CC(C)c1c[nH]c2cc(S(C)(=O)=O)cc(Cl)c12 + hydrogen chloride (Cl) ⇌ CC(C)c1c[nH]c2cc(S(C)(=O)=O)ccc12 + chlorine (ClCl): reverse of the chlorination of the aromatic ring | 1.219 | 1.177 | -19.9
CC(CCl)c1c[nH]c2cc(S(C)(=O)=O)ccc12 + hydrogen chloride (Cl) ⇌ CC(C)c1c[nH]c2cc(S(C)(=O)=O)ccc12 + chlorine (ClCl): reverse of the chlorination of a saturated carbon | 1.235 | 1.198 | -20.2
CC(C)c1c[nH]c2c([N+](=O)[O-])c(S(C)(=O)=O)ccc12 + water (O) ⇌ CC(C)c1c[nH]c2cc(S(C)(=O)=O)ccc12 + nitric acid (O[N+](=O)[O-]): reverse of the nitration of the aromatic ring with nitric acid | 1.030 | 0.944 | -16.0
CC(C)c1c[nH]c2cc(S(C)(=O)=O)c(Cl)cc12 + hydrogen chloride (Cl) ⇌ CC(C)c1c[nH]c2cc(S(C)(=O)=O)ccc12 + chlorine (ClCl): reverse of the chlorination of the aromatic ring | 1.083 | 1.049 | -17.7
CC(C)c1c([N+](=O)[O-])[nH]c2cc(S(C)(=O)=O)ccc12 + water (O) ⇌ CC(C)c1c[nH]c2cc(S(C)(=O)=O)ccc12 + nitric acid (O[N+](=O)[O-]): reverse of the nitration of the aromatic ring with nitric acid | 1.188 | 1.126 | -19.0
CC(CCl)c1c[nH]c2cc(S)ccc12 + hydrogen chloride (Cl) ⇌ CC(C)c1c[nH]c2cc(S)ccc12 + chlorine (ClCl): reverse of the chlorination of a saturated carbon | 1.297 | 1.270 | -21.5
CC(C)c1c[nH]c2cc(S)c(Cl)cc12 + hydrogen chloride (Cl) ⇌ CC(C)c1c[nH]c2cc(S)ccc12 + chlorine (ClCl): reverse of the chlorination of the aromatic ring | 1.277 | 1.243 | -21.0
CC(C)(Cl)c1c[nH]c2cc(S)ccc12 + hydrogen chloride (Cl) ⇌ CC(C)c1c[nH]c2cc(S)ccc12 + chlorine (ClCl): reverse of the chlorination of a saturated carbon | 1.426 | 1.369 | -23.1
CC(C)c1c[nH]c2cc(S)cc([N+](=O)[O-])c12 + water (O) ⇌ CC(C)c1c[nH]c2cc(S)ccc12 + nitric acid (O[N+](=O)[O-]): reverse of the nitration of the aromatic ring with nitric acid | 1.174 | 1.087 | -18.4
ethane (CC) + CCc1c[nH]c2cc(S)ccc12 ⇌ CC(C)c1c[nH]c2cc(S)ccc12 + methane (C): reverse of the exchange of groups with methane | -0.160 | -0.108 | 1.8
CC(C)c1c(Cl)[nH]c2cc(S)ccc12 + hydrogen chloride (Cl) ⇌ CC(C)c1c[nH]c2cc(S)ccc12 + chlorine (ClCl): reverse of the chlorination of the aromatic ring | 1.229 | 1.217 | -20.6
CC(C)c1c[nH]c2cc(S)c([N+](=O)[O-])cc12 + water (O) ⇌ CC(C)c1c[nH]c2cc(S)ccc12 + nitric acid (O[N+](=O)[O-]): reverse of the nitration of the aromatic ring with nitric acid | 1.269 | 1.171 | -19.8
CC(C)c1ccc2c(-c3cccc(Cl)c3)c[nH]c2c1 + hydrogen chloride (Cl) ⇌ CC(C)c1ccc2c(-c3ccccc3)c[nH]c2c1 + chlorine (ClCl): reverse of the chlorination of the aromatic ring | 1.294 | 1.260 | -21.3
CC(C)(Cl)c1ccc2c(-c3ccccc3)c[nH]c2c1 + hydrogen chloride (Cl) ⇌ CC(C)c1ccc2c(-c3ccccc3)c[nH]c2c1 + chlorine (ClCl): reverse of the chlorination of a saturated carbon | 1.365 | 1.305 | -22.1
ethane (CC) + CCc1ccc2c(-c3ccccc3)c[nH]c2c1 ⇌ CC(C)c1ccc2c(-c3ccccc3)c[nH]c2c1 + methane (C): reverse of the exchange of groups with methane | -0.166 | -0.111 | 1.9
CC(C)c1ccc2c(-c3ccccc3)c[nH]c2c1[N+](=O)[O-] + water (O) ⇌ CC(C)c1ccc2c(-c3ccccc3)c[nH]c2c1 + nitric acid (O[N+](=O)[O-]): reverse of the nitration of the aromatic ring with nitric acid | 1.307 | 1.213 | -20.5
CC(CCl)c1ccc2c(-c3ccccc3)c[nH]c2c1 + hydrogen chloride (Cl) ⇌ CC(C)c1ccc2c(-c3ccccc3)c[nH]c2c1 + chlorine (ClCl): reverse of the chlorination of a saturated carbon | 1.267 | 1.235 | -20.9
CC(C)c1cc([N+](=O)[O-])c2c(-c3ccccc3)c[nH]c2c1 + water (O) ⇌ CC(C)c1ccc2c(-c3ccccc3)c[nH]c2c1 + nitric acid (O[N+](=O)[O-]): reverse of the nitration of the aromatic ring with nitric acid | 1.188 | 1.112 | -18.8
CC(C)c1ccc2c(-c3ccccc3)c(Cl)[nH]c2c1 + hydrogen chloride (Cl) ⇌ CC(C)c1ccc2c(-c3ccccc3)c[nH]c2c1 + chlorine (ClCl): reverse of the chlorination of the aromatic ring | 1.204 | 1.185 | -20.0
propane (CCC) + Cc1ccc2c(C(C)(C)C)c[nH]c2c1 ⇌ CC(C)c1ccc2c(C(C)(C)C)c[nH]c2c1 + methane (C): reverse of the exchange of groups with methane | -0.165 | -0.056 | 0.9
CC(C)c1cc2[nH]cc(C(C)(C)C)c2cc1Cl + hydrogen chloride (Cl) ⇌ CC(C)c1ccc2c(C(C)(C)C)c[nH]c2c1 + chlorine (ClCl): reverse of the chlorination of the aromatic ring | 1.246 | 1.219 | -20.6
CC(C)(C)c1c[nH]c2cc(C(C)(C)Cl)ccc12 + hydrogen chloride (Cl) ⇌ CC(C)c1ccc2c(C(C)(C)C)c[nH]c2c1 + chlorine (ClCl): reverse of the chlorination of a saturated carbon | 1.369 | 1.309 | -22.1
CC(C)c1cc2[nH]cc(C(C)(C)C)c2cc1[N+](=O)[O-] + water (O) ⇌ CC(C)c1ccc2c(C(C)(C)C)c[nH]c2c1 + nitric acid (O[N+](=O)[O-]): reverse of the nitration of the aromatic ring with nitric acid | 1.265 | 1.185 | -20.0
CC(C)c1ccc2c(C(C)(C)C)c[nH]c2c1[N+](=O)[O-] + water (O) ⇌ CC(C)c1ccc2c(C(C)(C)C)c[nH]c2c1 + nitric acid (O[N+](=O)[O-]): reverse of the nitration of the aromatic ring with nitric acid | 1.318 | 1.224 | -20.7
ethane (CC) + CCc1ccc2c(C(C)(C)C)c[nH]c2c1 ⇌ CC(C)c1ccc2c(C(C)(C)C)c[nH]c2c1 + methane (C): reverse of the exchange of groups with methane | -0.166 | -0.111 | 1.9
CC(CCl)c1ccc2c(C(C)(C)C)c[nH]c2c1 + hydrogen chloride (Cl) ⇌ CC(C)c1ccc2c(C(C)(C)C)c[nH]c2c1 + chlorine (ClCl): reverse of the chlorination of a saturated carbon | 1.271 | 1.240 | -21.0
CC(C)c1ccc2c(C(C)(C)C)c(Cl)[nH]c2c1 + hydrogen chloride (Cl) ⇌ CC(C)c1ccc2c(C(C)(C)C)c[nH]c2c1 + chlorine (ClCl): reverse of the chlorination of the aromatic ring | 1.089 | 1.063 | -18.0
CC(C)(Cl)c1ccc2c(C(F)(F)F)c[nH]c2c1 + hydrogen chloride (Cl) ⇌ CC(C)c1ccc2c(C(F)(F)F)c[nH]c2c1 + chlorine (ClCl): reverse of the chlorination of a saturated carbon | 1.345 | 1.285 | -21.7
CC(C)c1ccc2c(C(F)(F)F)c(Cl)[nH]c2c1 + hydrogen chloride (Cl) ⇌ CC(C)c1ccc2c(C(F)(F)F)c[nH]c2c1 + chlorine (ClCl): reverse of the chlorination of the aromatic ring | 1.078 | 1.050 | -17.7
Cc1c[nH]c2cc(C(C)C)ccc12 + fluoroform (FC(F)F) ⇌ CC(C)c1ccc2c(C(F)(F)F)c[nH]c2c1 + methane (C): reverse of the exchange of groups with methane | -0.300 | -0.209 | 3.5
CC(C)c1ccc2c(C(F)(F)F)c[nH]c2c1[N+](=O)[O-] + water (O) ⇌ CC(C)c1ccc2c(C(F)(F)F)c[nH]c2c1 + nitric acid (O[N+](=O)[O-]): reverse of the nitration of the aromatic ring with nitric acid | 1.258 | 1.165 | -19.7
CC(C)c1ccc2c(C(F)(F)F)c([N+](=O)[O-])[nH]c2c1 + water (O) ⇌ CC(C)c1ccc2c(C(F)(F)F)c[nH]c2c1 + nitric acid (O[N+](=O)[O-]): reverse of the nitration of the aromatic ring with nitric acid | 1.028 | 0.943 | -15.9
ethane (CC) + CCc1ccc2c(C(F)(F)F)c[nH]c2c1 ⇌ CC(C)c1ccc2c(C(F)(F)F)c[nH]c2c1 + methane (C): reverse of the exchange of groups with methane | -0.168 | -0.113 | 1.9
CC(C)c1ccc2c(C(F)(F)F)c[nH]c2c1Cl + hydrogen chloride (Cl) ⇌ CC(C)c1ccc2c(C(F)(F)F)c[nH]c2c1 + chlorine (ClCl): reverse of the chlorination of the aromatic ring | 1.292 | 1.264 | -21.4
CC(CCl)c1ccc2c(C(F)(F)F)c[nH]c2c1 + hydrogen chloride (Cl) ⇌ CC(C)c1ccc2c(C(F)(F)F)c[nH]c2c1 + chlorine (ClCl): reverse of the chlorination of a saturated carbon | 1.249 | 1.218 | -20.6
CC(C)c1cc2[nH]cc(C(N)=O)c2cc1Cl + hydrogen chloride (Cl) ⇌ CC(C)c1ccc2c(C(N)=O)c[nH]c2c1 + chlorine (ClCl): reverse of the chlorination of the aromatic ring | 1.260 | 1.223 | -20.7
CC(C)(Cl)c1ccc2c(C(N)=O)c[nH]c2c1 + hydrogen chloride (Cl) ⇌ CC(C)c1ccc2c(C(N)=O)c[nH]c2c1 + chlorine (ClCl): reverse of the chlorination of a saturated carbon | 1.354 | 1.297 | -21.9
CC(C)c1ccc2c(C(=O)O)c[nH]c2c1 + ammonia (N) ⇌ CC(C)c1ccc2c(C(N)=O)c[nH]c2c1 + water (O): reverse of the hydrolysis of the C(=O)-N bond | 0.055 | 0.054 | -0.9
CC(C)c1cc2[nH]cc(C(N)=O)c2cc1[N+](=O)[O-] + water (O) ⇌ CC(C)c1ccc2c(C(N)=O)c[nH]c2c1 + nitric acid (O[N+](=O)[O-]): reverse of the nitration of the aromatic ring with nitric acid | 1.219 | 1.143 | -19.3
Cc1c[nH]c2cc(C(C)C)ccc12 + formamide (NC=O) ⇌ CC(C)c1ccc2c(C(N)=O)c[nH]c2c1 + methane (C): reverse of the exchange of groups with methane | -0.426 | -0.294 | 5.0
propane (CCC) + Cc1ccc2c(C(N)=O)c[nH]c2c1 ⇌ CC(C)c1ccc2c(C(N)=O)c[nH]c2c1 + methane (C): reverse of the exchange of groups with methane | -0.157 | -0.045 | 0.8
CC(CCl)c1ccc2c(C(N)=O)c[nH]c2c1 + hydrogen chloride (Cl) ⇌ CC(C)c1ccc2c(C(N)=O)c[nH]c2c1 + chlorine (ClCl): reverse of the chlorination of a saturated carbon | 1.261 | 1.232 | -20.8
CC(C)c1cc(Cl)c2c(C(N)=O)c[nH]c2c1 + hydrogen chloride (Cl) ⇌ CC(C)c1ccc2c(C(N)=O)c[nH]c2c1 + chlorine (ClCl): reverse of the chlorination of the aromatic ring | 1.189 | 1.161 | -19.6
CC(C)c1ccc2c(C=O)c[nH]c2c1[N+](=O)[O-] + water (O) ⇌ CC(C)c1ccc2c(C=O)c[nH]c2c1 + nitric acid (O[N+](=O)[O-]): reverse of the nitration of the aromatic ring with nitric acid | 1.276 | 1.186 | -20.1
ethane (CC) + CCc1ccc2c(C=O)c[nH]c2c1 ⇌ CC(C)c1ccc2c(C=O)c[nH]c2c1 + methane (C): reverse of the exchange of groups with methane | -0.167 | -0.113 | 1.9
CC(C)c1cc([N+](=O)[O-])c2c(C=O)c[nH]c2c1 + water (O) ⇌ CC(C)c1ccc2c(C=O)c[nH]c2c1 + nitric acid (O[N+](=O)[O-]): reverse of the nitration of the aromatic ring with nitric acid | 1.136 | 1.075 | -18.2
CC(C)c1ccc2c(C(O)O)c[nH]c2c1 ⇌ CC(C)c1ccc2c(C=O)c[nH]c2c1 + water (O): reverse of the hydration of the carbonyl group | 0.067 | -0.415 | 7.0
CC(C)c1ccc2c(CO)c[nH]c2c1 ⇌ CC(C)c1ccc2c(C=O)c[nH]c2c1 + hydrogen ([H][H]): reverse of the hydrogenation of the C=O bond | 0.517 | 0.167 | -2.8
CC(C)c1ccc2c(C=NO)c[nH]c2c1 + water (O) ⇌ CC(C)c1ccc2c(C=O)c[nH]c2c1 + hydroxylamine (NO): reverse of the oxime formation | 0.499 | 0.428 | -7.2
CC(C)c1ccc2c(C=O)c(Cl)[nH]c2c1 + hydrogen chloride (Cl) ⇌ CC(C)c1ccc2c(C=O)c[nH]c2c1 + chlorine (ClCl): reverse of the chlorination of the aromatic ring | 1.170 | 1.151 | -19.4
CC(C)c1ccc2c(C(=O)O)c[nH]c2c1 + water (O) ⇌ CC(C)c1ccc2c(C=O)c[nH]c2c1 + hydrogen peroxide (OO): reverse of the oxidation of the C(=O)-H group with hydrogen peroxide | 3.789 | 3.732 | -63.1
ethane (CC) + CCc1ccc2c(CO)c[nH]c2c1 ⇌ CC(C)c1ccc2c(CO)c[nH]c2c1 + methane (C): reverse of the exchange of groups with methane | -0.166 | -0.113 | 1.9
CC(C)(Cl)c1ccc2c(CO)c[nH]c2c1 + hydrogen chloride (Cl) ⇌ CC(C)c1ccc2c(CO)c[nH]c2c1 + chlorine (ClCl): reverse of the chlorination of a saturated carbon | 1.359 | 1.302 | -22.0
CC(C)c1cc([N+](=O)[O-])c2c(CO)c[nH]c2c1 + water (O) ⇌ CC(C)c1ccc2c(CO)c[nH]c2c1 + nitric acid (O[N+](=O)[O-]): reverse of the nitration of the aromatic ring with nitric acid | 1.321 | 1.214 | -20.5
CC(C)c1ccc2c(CO)c[nH]c2c1[N+](=O)[O-] + water (O) ⇌ CC(C)c1ccc2c(CO)c[nH]c2c1 + nitric acid (O[N+](=O)[O-]): reverse of the nitration of the aromatic ring with nitric acid | 1.306 | 1.211 | -20.5
CC(C)c1ccc2c(C=O)c[nH]c2c1 + hydrogen ([H][H]) ⇌ CC(C)c1ccc2c(CO)c[nH]c2c1: reverse of the loss of hydrogen from the alcohol | -0.517 | -0.167 | 2.8
CC(C)c1ccc2c(CO)c(Cl)[nH]c2c1 + hydrogen chloride (Cl) ⇌ CC(C)c1ccc2c(CO)c[nH]c2c1 + chlorine (ClCl): reverse of the chlorination of the aromatic ring | 1.213 | 1.197 | -20.2
methanol (CO) + Cc1c[nH]c2cc(C(C)C)ccc12 ⇌ CC(C)c1ccc2c(CO)c[nH]c2c1 + methane (C): reverse of the exchange of groups with methane | -0.231 | -0.144 | 2.4
CC(C)c1ccc2c(C(O)Cl)c[nH]c2c1 + hydrogen chloride (Cl) ⇌ CC(C)c1ccc2c(CO)c[nH]c2c1 + chlorine (ClCl): reverse of the chlorination of a saturated carbon | 1.418 | 1.378 | -23.3
propane (CCC) + Cc1ccc2c(F)c[nH]c2c1 ⇌ CC(C)c1ccc2c(F)c[nH]c2c1 + methane (C): reverse of the exchange of groups with methane | -0.165 | -0.061 | 1.0
CC(C)c1ccc2c(F)c(Cl)[nH]c2c1 + hydrogen chloride (Cl) ⇌ CC(C)c1ccc2c(F)c[nH]c2c1 + chlorine (ClCl): reverse of the chlorination of the aromatic ring | 1.132 | 1.122 | -19.0
CC(CCl)c1ccc2c(F)c[nH]c2c1 + hydrogen chloride (Cl) ⇌ CC(C)c1ccc2c(F)c[nH]c2c1 + chlorine (ClCl): reverse of the chlorination of a saturated carbon | 1.257 | 1.232 | -20.8
CC(C)c1ccc2c(F)c[nH]c2c1[N+](=O)[O-] + water (O) ⇌ CC(C)c1ccc2c(F)c[nH]c2c1 + nitric acid (O[N+](=O)[O-]): reverse of the nitration of the aromatic ring with nitric acid | 1.276 | 1.179 | -19.9
CC(C)c1cc2[nH]cc(F)c2cc1[N+](=O)[O-] + water (O) ⇌ CC(C)c1ccc2c(F)c[nH]c2c1 + nitric acid (O[N+](=O)[O-]): reverse of the nitration of the aromatic ring with nitric acid | 1.202 | 1.125 | -19.0
CC(C)(Cl)c1ccc2c(F)c[nH]c2c1 + hydrogen chloride (Cl) ⇌ CC(C)c1ccc2c(F)c[nH]c2c1 + chlorine (ClCl): reverse of the chlorination of a saturated carbon | 1.355 | 1.299 | -22.0
CC(C)c1cc2[nH]cc(F)c2cc1Cl + hydrogen chloride (Cl) ⇌ CC(C)c1ccc2c(F)c[nH]c2c1 + chlorine (ClCl): reverse of the chlorination of the aromatic ring | 1.214 | 1.190 | -20.1
CC(C)c1cc2[nH]cc(N)c2cc1[N+](=O)[O-] + water (O) ⇌ CC(C)c1ccc2c(N)c[nH]c2c1 + nitric acid (O[N+](=O)[O-]): reverse of the nitration of the aromatic ring with nitric acid | 1.261 | 1.179 | -19.9
CC(C)c1ccc2c(N)c([N+](=O)[O-])[nH]c2c1 + water (O) ⇌ CC(C)c1ccc2c(N)c[nH]c2c1 + nitric acid (O[N+](=O)[O-]): reverse of the nitration of the aromatic ring with nitric acid | 1.616 | 1.521 | -25.7
CC(C)c1cc2[nH]cc(N)c2cc1Cl + hydrogen chloride (Cl) ⇌ CC(C)c1ccc2c(N)c[nH]c2c1 + chlorine (ClCl): reverse of the chlorination of the aromatic ring | 1.237 | 1.213 | -20.5
CC(C)c1cc(Cl)c2c(N)c[nH]c2c1 + hydrogen chloride (Cl) ⇌ CC(C)c1ccc2c(N)c[nH]c2c1 + chlorine (ClCl): reverse of the chlorination of the aromatic ring | 1.313 | 1.282 | -21.7
CC(C)(Cl)c1ccc2c(N)c[nH]c2c1 + hydrogen chloride (Cl) ⇌ CC(C)c1ccc2c(N)c[nH]c2c1 + chlorine (ClCl): reverse of the chlorination of a saturated carbon | 1.368 | 1.311 | -22.2
CC(CCl)c1ccc2c(N)c[nH]c2c1 + hydrogen chloride (Cl) ⇌ CC(C)c1ccc2c(N)c[nH]c2c1 + chlorine (ClCl): reverse of the chlorination of a saturated carbon | 1.272 | 1.246 | -21.1
ethane (CC) + CCc1ccc2c(N)c[nH]c2c1 ⇌ CC(C)c1ccc2c(N)c[nH]c2c1 + methane (C): reverse of the exchange of groups with methane | -0.166 | -0.112 | 1.9